## Computed reaction enthalpies from bond strengths (isolated molecules, 298.15 K, bond dissociation enthalpies in kJ/mol, ±2 kJ/mol)

N#Cn1nncc1Cl + OO (hydrogen peroxide) → N#CO + On1nncc1Cl: ΔH -108.7 kJ/mol
  broken: C-N in N#Cn1nncc1Cl 425.0, O-O in OO (hydrogen peroxide) 209.5
  formed: C-O in N#CO 491.9, N-O in On1nncc1Cl 251.3